## Computed proton affinities (gas phase, 298.15 K, ±0.03 eV)

### CC(=NO)c1ccncc1

{"ion_formed": "CC(=NO)c1cc[nH+]cc1", "atom": "N", "proton_affinity_ev": 9.840}
{"ion_formed": "CC(=[NH+]O)c1ccncc1", "atom": "N", "proton_affinity_ev": 8.900}
{"ion_formed": "CC(=N[OH2+])c1ccncc1", "atom": "O", "proton_affinity_ev": 7.795}

### C#CC=C=CCc1ccc(C#N)cc1

{"ion_formed": "C#CC=C=CCc1ccc(C#[NH+])cc1", "atom": "N", "proton_affinity_ev": 8.532}

### O=C(OCC1CC1)C(O)c1ccccc1

{"ion_formed": "OC(C(=[OH+])OCC1CC1)c1ccccc1", "atom": "O", "proton_affinity_ev": 9.014}
{"ion_formed": "O=C([OH+]CC1CC1)C(O)c1ccccc1", "atom": "O", "proton_affinity_ev": 8.277}

### COc1c(C(C)(F)N2CC2(C)OC(F)(F)F)ccnc1C(=O)O

{"ion_formed": "COc1c(C(C)(F)N2CC2(C)OC(F)(F)F)cc[nH+]c1C(=O)O", "atom": "N", "proton_affinity_ev": 9.567}
{"ion_formed": "COc1c(C(C)(F)[NH+]2CC2(C)OC(F)(F)F)ccnc1C(=O)O", "atom": "N", "proton_affinity_ev": 9.413}
{"ion_formed": "COc1c(C(C)(F)N2CC2(C)OC(F)(F)F)ccnc1C(O)=[OH+]", "atom": "O", "proton_affinity_ev": 9.202}